## Reaction energies (calculated, gas phase, 298.15 K, from a machine-learned potential, ±0.02 eV)

reaction: heat of reaction (eV)
CC(N)C(N)=O + C → CC(C)N + NC=O: 0.419
CC(N)C1CC1 + [H][H] → CC(C)C(C)N: -1.565
CC(N)C1CO1 + O → CC(N)C(O)CO: -1.023